Bond dissociation enthalpies, calculated (isolated molecules, 298.15 K, some bonds left out, ±0.5 kcal/mol):

CCN1CCOCC1:

{"bond": "C-C", "radicals_formed": "[CH3] + [CH2]N1CCOCC1", "bond_dissociation_enthalpy_kcal_per_mol": 82.0}
{"bond": "C-N", "radicals_formed": "[CH2]C + C1COCC[N]1", "bond_dissociation_enthalpy_kcal_per_mol": 80.1}
{"bond": "C-H", "radicals_formed": "[CH2]CN1CCOCC1 + [H]", "bond_dissociation_enthalpy_kcal_per_mol": 101.1}
{"bond": "C-H", "radicals_formed": "C[CH]N1CCOCC1 + [H]", "bond_dissociation_enthalpy_kcal_per_mol": 92.5}
{"bond": "C-H", "radicals_formed": "CCN1[CH]COCC1 + [H]", "bond_dissociation_enthalpy_kcal_per_mol": 93.2}
{"bond": "C-H", "radicals_formed": "CCN1C[CH]OCC1 + [H]", "bond_dissociation_enthalpy_kcal_per_mol": 96.9}

CN(C)C1CN(Br)CCO1:

{"bond": "C-N", "radicals_formed": "[CH3] + C[N]C1CN(Br)CCO1", "bond_dissociation_enthalpy_kcal_per_mol": 79.9}
{"bond": "C-N", "radicals_formed": "C[N]C + BrN1C[CH]OCC1", "bond_dissociation_enthalpy_kcal_per_mol": 81.6}
{"bond": "Br-N", "radicals_formed": "CN(C)C1C[N]CCO1 + [Br]", "bond_dissociation_enthalpy_kcal_per_mol": 47.8}
{"bond": "C-H", "radicals_formed": "[CH2]N(C)C1CN(Br)CCO1 + [H]", "bond_dissociation_enthalpy_kcal_per_mol": 94.0}
{"bond": "C-H", "radicals_formed": "CN(C)[C]1CN(Br)CCO1 + [H]", "bond_dissociation_enthalpy_kcal_per_mol": 94.1}
{"bond": "C-H", "radicals_formed": "CN(C)C1CN(Br)C[CH]O1 + [H]", "bond_dissociation_enthalpy_kcal_per_mol": 97.7}

CN(C)C1CN(C#N)CCO1:

{"bond": "C-N", "radicals_formed": "[CH3] + C[N]C1CN(C#N)CCO1", "bond_dissociation_enthalpy_kcal_per_mol": 80.1}
{"bond": "C-N", "radicals_formed": "C[N]C + N#CN1C[CH]OCC1", "bond_dissociation_enthalpy_kcal_per_mol": 82.2}
{"bond": "C-N", "radicals_formed": "CN(C)C1C[N]CCO1 + [C]#N", "bond_dissociation_enthalpy_kcal_per_mol": 109.5}
{"bond": "C-H", "radicals_formed": "[CH2]N(C)C1CN(C#N)CCO1 + [H]", "bond_dissociation_enthalpy_kcal_per_mol": 95.1}
{"bond": "C-H", "radicals_formed": "CN(C)[C]1CN(C#N)CCO1 + [H]", "bond_dissociation_enthalpy_kcal_per_mol": 94.0}
{"bond": "C-H", "radicals_formed": "CN(C)C1[CH]N(C#N)CCO1 + [H]", "bond_dissociation_enthalpy_kcal_per_mol": 94.6}
{"bond": "C-H", "radicals_formed": "CN(C)C1CN(C#N)[CH]CO1 + [H]", "bond_dissociation_enthalpy_kcal_per_mol": 95.8}
{"bond": "C-H", "radicals_formed": "CN(C)C1CN(C#N)C[CH]O1 + [H]", "bond_dissociation_enthalpy_kcal_per_mol": 97.3}

CN(C)C1CN(C(=O)O)CCO1:

{"bond": "C-N", "radicals_formed": "[CH3] + C[N]C1CN(C(=O)O)CCO1", "bond_dissociation_enthalpy_kcal_per_mol": 79.6}
{"bond": "C-N", "radicals_formed": "C[N]C + O=C(O)N1C[CH]OCC1", "bond_dissociation_enthalpy_kcal_per_mol": 81.8}
{"bond": "C-N", "radicals_formed": "CN(C)C1C[N]CCO1 + O=[C]O", "bond_dissociation_enthalpy_kcal_per_mol": 96.4}
{"bond": "C-O", "radicals_formed": "CN(C)C1CN([C]=O)CCO1 + [OH]", "bond_dissociation_enthalpy_kcal_per_mol": 107.9}
{"bond": "C-H", "radicals_formed": "[CH2]N(C)C1CN(C(=O)O)CCO1 + [H]", "bond_dissociation_enthalpy_kcal_per_mol": 94.1}
{"bond": "C-H", "radicals_formed": "CN(C)[C]1CN(C(=O)O)CCO1 + [H]", "bond_dissociation_enthalpy_kcal_per_mol": 93.7}
{"bond": "C-H", "radicals_formed": "CN(C)C1[CH]N(C(=O)O)CCO1 + [H]", "bond_dissociation_enthalpy_kcal_per_mol": 93.2}
{"bond": "O-H", "radicals_formed": "CN(C)C1CN(C([O])=O)CCO1 + [H]", "bond_dissociation_enthalpy_kcal_per_mol": 108.3}
{"bond": "C-H", "radicals_formed": "CN(C)C1CN(C(=O)O)[CH]CO1 + [H]", "bond_dissociation_enthalpy_kcal_per_mol": 94.7}
{"bond": "C-H", "radicals_formed": "CN(C)C1CN(C(=O)O)C[CH]O1 + [H]", "bond_dissociation_enthalpy_kcal_per_mol": 97.1}

CN(C)C1CN(C(F)(F)F)CCO1:

{"bond": "C-N", "radicals_formed": "[CH3] + C[N]C1CN(C(F)(F)F)CCO1", "bond_dissociation_enthalpy_kcal_per_mol": 79.9}
{"bond": "C-N", "radicals_formed": "C[N]C + FC(F)(F)N1C[CH]OCC1", "bond_dissociation_enthalpy_kcal_per_mol": 82.0}
{"bond": "C-N", "radicals_formed": "CN(C)C1C[N]CCO1 + F[C](F)F", "bond_dissociation_enthalpy_kcal_per_mol": 96.5}
{"bond": "C-F", "radicals_formed": "CN(C)C1CN([C](F)F)CCO1 + [F]", "bond_dissociation_enthalpy_kcal_per_mol": 125.3}
{"bond": "C-H", "radicals_formed": "[CH2]N(C)C1CN(C(F)(F)F)CCO1 + [H]", "bond_dissociation_enthalpy_kcal_per_mol": 94.2}
{"bond": "C-H", "radicals_formed": "CN(C)[C]1CN(C(F)(F)F)CCO1 + [H]", "bond_dissociation_enthalpy_kcal_per_mol": 94.4}
{"bond": "C-H", "radicals_formed": "CN(C)C1[CH]N(C(F)(F)F)CCO1 + [H]", "bond_dissociation_enthalpy_kcal_per_mol": 95.1}
{"bond": "C-H", "radicals_formed": "CN(C)C1CN(C(F)(F)F)[CH]CO1 + [H]", "bond_dissociation_enthalpy_kcal_per_mol": 96.4}
{"bond": "C-H", "radicals_formed": "CN(C)C1CN(C(F)(F)F)C[CH]O1 + [H]", "bond_dissociation_enthalpy_kcal_per_mol": 97.2}

CN(C)C1CN(CN)CCO1:

{"bond": "C-N", "radicals_formed": "[CH3] + C[N]C1CN(CN)CCO1", "bond_dissociation_enthalpy_kcal_per_mol": 79.5}
{"bond": "C-N", "radicals_formed": "C[N]C + NCN1C[CH]OCC1", "bond_dissociation_enthalpy_kcal_per_mol": 81.5}
{"bond": "C-N", "radicals_formed": "CN(C)C1C[N]CCO1 + [CH2]N", "bond_dissociation_enthalpy_kcal_per_mol": 76.4}
{"bond": "C-N", "radicals_formed": "[CH2]N1CCOC(N(C)C)C1 + [NH2]", "bond_dissociation_enthalpy_kcal_per_mol": 81.0}
{"bond": "C-H", "radicals_formed": "[CH2]N(C)C1CN(CN)CCO1 + [H]", "bond_dissociation_enthalpy_kcal_per_mol": 93.9}
{"bond": "C-H", "radicals_formed": "CN(C)[C]1CN(CN)CCO1 + [H]", "bond_dissociation_enthalpy_kcal_per_mol": 94.3}
{"bond": "C-H", "radicals_formed": "CN(C)C1[CH]N(CN)CCO1 + [H]", "bond_dissociation_enthalpy_kcal_per_mol": 92.0}
{"bond": "C-H", "radicals_formed": "CN(C)C1CN([CH]N)CCO1 + [H]", "bond_dissociation_enthalpy_kcal_per_mol": 92.6}
{"bond": "N-H", "radicals_formed": "CN(C)C1CN(C[NH])CCO1 + [H]", "bond_dissociation_enthalpy_kcal_per_mol": 101.4}
{"bond": "C-H", "radicals_formed": "CN(C)C1CN(CN)[CH]CO1 + [H]", "bond_dissociation_enthalpy_kcal_per_mol": 93.7}
{"bond": "C-H", "radicals_formed": "CN(C)C1CN(CN)C[CH]O1 + [H]", "bond_dissociation_enthalpy_kcal_per_mol": 97.2}

CN(C)C1CN(Cl)CCO1:

{"bond": "C-N", "radicals_formed": "[CH3] + C[N]C1CN(Cl)CCO1", "bond_dissociation_enthalpy_kcal_per_mol": 79.9}
{"bond": "C-N", "radicals_formed": "C[N]C + ClN1C[CH]OCC1", "bond_dissociation_enthalpy_kcal_per_mol": 81.6}
{"bond": "Cl-N", "radicals_formed": "CN(C)C1C[N]CCO1 + [Cl]", "bond_dissociation_enthalpy_kcal_per_mol": 58.2}
{"bond": "C-H", "radicals_formed": "[CH2]N(C)C1CN(Cl)CCO1 + [H]", "bond_dissociation_enthalpy_kcal_per_mol": 94.0}
{"bond": "C-H", "radicals_formed": "CN(C)[C]1CN(Cl)CCO1 + [H]", "bond_dissociation_enthalpy_kcal_per_mol": 94.1}
{"bond": "C-H", "radicals_formed": "CN(C)C1CN(Cl)C[CH]O1 + [H]", "bond_dissociation_enthalpy_kcal_per_mol": 96.9}

CN(C)C1CN(F)CCO1:

{"bond": "C-N", "radicals_formed": "[CH3] + C[N]C1CN(F)CCO1", "bond_dissociation_enthalpy_kcal_per_mol": 80.1}
{"bond": "C-N", "radicals_formed": "C[N]C + FN1C[CH]OCC1", "bond_dissociation_enthalpy_kcal_per_mol": 81.6}
{"bond": "F-N", "radicals_formed": "CN(C)C1C[N]CCO1 + [F]", "bond_dissociation_enthalpy_kcal_per_mol": 71.0}
{"bond": "C-H", "radicals_formed": "[CH2]N(C)C1CN(F)CCO1 + [H]", "bond_dissociation_enthalpy_kcal_per_mol": 94.1}
{"bond": "C-H", "radicals_formed": "CN(C)[C]1CN(F)CCO1 + [H]", "bond_dissociation_enthalpy_kcal_per_mol": 94.2}
{"bond": "C-H", "radicals_formed": "CN(C)C1[CH]N(F)CCO1 + [H]", "bond_dissociation_enthalpy_kcal_per_mol": 99.2}
{"bond": "C-H", "radicals_formed": "CN(C)C1CN(F)C[CH]O1 + [H]", "bond_dissociation_enthalpy_kcal_per_mol": 96.9}